**Calculated conformers (gas phase, atoms numbered as in the SMILES, hydrogens last, from a machine-learned potential, ±0.1 kcal/mol)**

CC(C)c1ccnc(C(=O)O)c1

conformer	shape	ΔE (kcal/mol)
1	C1-C2-C4-C5 -119°; N7-C8-C9-O10 180°; C8-C9-O11-H22 0°; hydrogen bond O11-H···N7 1.97 Å	0.00
2	C1-C2-C4-C5 125°; N7-C8-C9-O10 -180°; C8-C9-O11-H22 0°; hydrogen bond O11-H···N7 1.97 Å	0.03
3	C1-C2-C4-C5 -62°; N7-C8-C9-O10 180°; C8-C9-O11-H22 0°; hydrogen bond O11-H···N7 1.97 Å	0.14
4	C1-C2-C4-C5 -75°; N7-C8-C9-O10 180°; C8-C9-O11-H22 0°; hydrogen bond O11-H···N7 1.97 Å	0.33
5	C1-C2-C4-C5 -118°; N7-C8-C9-O10 180°; C8-C9-O11-H22 -180°	4.07

Cc1ccc(C[C@](O)(C#N)CO)cc1

conformer	shape	ΔE (kcal/mol)
1	C4-C5-C6-C7 86°; C5-C6-C7-O8 53°; C6-C7-O8-H22 -45°; C6-C7-C11-O12 -61°; C7-C11-O12-H25 -59°	0.00
2	C4-C5-C6-C7 99°; C5-C6-C7-O8 -177°; C6-C7-O8-H22 163°; C6-C7-C11-O12 -172°; C7-C11-O12-H25 -79°; hydrogen bond O8-H···O12 2.21 Å	0.48
3	C4-C5-C6-C7 86°; C5-C6-C7-O8 56°; C6-C7-O8-H22 -48°; C6-C7-C11-O12 62°; C7-C11-O12-H25 74°	0.88
4	C4-C5-C6-C7 -84°; C5-C6-C7-O8 63°; C6-C7-O8-H22 163°; C6-C7-C11-O12 -173°; C7-C11-O12-H25 -76°; hydrogen bond O8-H···O12 2.23 Å	1.18
5	C4-C5-C6-C7 -98°; C5-C6-C7-O8 -69°; C6-C7-O8-H22 100°; C6-C7-C11-O12 -83°; C7-C11-O12-H25 75°; hydrogen bond O8-H···O12 2.03 Å	1.39

C=C[C@H]1C[N@]1SC

conformer	shape	ΔE (kcal/mol)
1	C1-C2-C3-C4 -73°; C4-N5-S6-C7 -166°	0.00
2	C1-C2-C3-C4 148°; C4-N5-S6-C7 141°	0.10
3	C1-C2-C3-C4 30°; C4-N5-S6-C7 -165°	1.09
4	C1-C2-C3-C4 34°; C4-N5-S6-C7 102°	1.14

16
C=C[C@H]1C[N@]1SC conformer 1, 0.00 kcal/mol
C 1.5476 1.2234 1.2167
C 0.9740 1.5887 0.0710
C 0.1994 0.6775 -0.8012
C 0.8669 -0.3654 -1.6250
N 0.1469 -0.7395 -0.4025
S -1.3478 -1.5357 -0.7459
C -2.0494 -1.4034 0.8947
H 1.4568 0.2087 1.5779
H 2.1147 1.9307 1.8033
H 1.0686 2.6084 -0.2851
H -0.7177 1.0756 -1.2207
H 0.4121 -0.6267 -2.5726
H 1.9397 -0.4774 -1.5595
H -2.2034 -0.3616 1.1663
H -3.0102 -1.9142 0.8654
H -1.3982 -1.8891 1.6170

16
C=C[C@H]1C[N@]1SC conformer 2, 0.10 kcal/mol
C 0.6441 -0.2557 -2.9276
C -0.1585 0.0226 -1.9010
C 0.3101 0.6488 -0.6544
C -0.5583 1.5553 0.1435
N -0.3312 0.1801 0.5886
S 0.7312 -0.0180 1.9329
C -0.1610 -1.3347 2.7561
H 1.7024 -0.0351 -2.8859
H 0.2646 -0.7087 -3.8312
H -1.2160 -0.2099 -1.9470
H 1.3760 0.8392 -0.5935
H -0.0733 2.3457 0.7011
H -1.5666 1.7599 -0.1907
H -1.1532 -1.0019 3.0471
H -0.2257 -2.2087 2.1145
H 0.4152 -1.5789 3.6476

16
C=C[C@H]1C[N@]1SC conformer 3, 1.09 kcal/mol
C -1.8711 -2.0676 -0.1355
C -1.4333 -0.8383 -0.3999
C -0.5968 -0.0359 0.5202
C 0.3532 -0.6532 1.4676
N 0.8612 -0.0376 0.2312
S 1.6650 1.4608 0.5472
C 1.6915 2.0567 -1.1392
H -1.6348 -2.5609 0.7972
H -2.4786 -2.6096 -0.8452
H -1.6928 -0.3657 -1.3402
H -0.9899 0.9331 0.8076
H 0.4636 -1.7269 1.5055
H 0.5420 -0.1281 2.3955
H 0.6806 2.2145 -1.5089
H 2.2209 3.0077 -1.1279
H 2.2193 1.3510 -1.7752

16
C=C[C@H]1C[N@]1SC conformer 4, 1.14 kcal/mol
C 0.1061 0.1702 2.9885
C 0.7335 -0.3799 1.9515
C 0.0562 -0.7900 0.6999
C -1.1021 -0.0633 0.1409
N 0.2411 0.1025 -0.4584
S 0.5030 -0.7815 -1.9209
C 0.3146 0.5920 -3.0518
H 0.6421 0.4486 3.8837
H -0.9597 0.3538 2.9666
H 1.8010 -0.5592 1.9933
H 0.0989 -1.8511 0.4715
H -1.8233 -0.6291 -0.4328
H -1.4663 0.8212 0.6437
H -0.7042 0.9723 -3.0388
H 1.0148 1.3810 -2.7908
H 0.5443 0.2127 -4.0460